Effects of one substituent, computed (gas phase, 298.15 K, ±2 kJ/mol)

**Bond dissociation enthalpy**

substituent	molecule	product	bond dissociation enthalpy (kJ/mol)
tert-butyl	CC(C)(C)CSCc1ccc(N)cc1	[CH2]C(C)(C)C + Nc1ccc(C[S])cc1	315
bromo	Nc1ccc(CSCBr)cc1	Nc1ccc(C[S])cc1 + [CH2]Br	315
phenyl	Nc1ccc(CSCc2ccccc2)cc1	Nc1ccc(C[S])cc1 + [CH2]c1ccccc1	269
4-methoxyphenyl	COc1ccc(CSCc2ccc(N)cc2)cc1	[CH2]c1ccc(OC)cc1 + Nc1ccc(C[S])cc1	268
formyl	Nc1ccc(CSCC=O)cc1	Nc1ccc(C[S])cc1 + [CH2]C=O	289
H	CSCc1ccc(N)cc1	[CH3] + Nc1ccc(C[S])cc1	311

**Deprotonation enthalpy**

substituent	molecule	product	deprotonation enthalpy (kJ/mol)
H	CC(=O)OC[SiH3]	[CH2-]C(=O)OC[SiH3]	1545
methylthio	CSCC(=O)OC[SiH3]	CS[CH-]C(=O)OC[SiH3]	1491
4-methylphenyl	Cc1ccc(CC(=O)OC[SiH3])cc1	Cc1ccc([CH-]C(=O)OC[SiH3])cc1	1468
carbamoyl	NC(=O)CC(=O)OC[SiH3]	NC(=O)[CH-]C(=O)OC[SiH3]	1430
fluoromethyl	O=C(CCF)OC[SiH3]	O=C([CH-]CF)OC[SiH3]	1492
vinyl	C=CCC(=O)OC[SiH3]	C=C[CH-]C(=O)OC[SiH3]	1475

**Proton affinity**

substituent	molecule	product	proton affinity (kJ/mol)
acetyl	CC(=O)COC(=O)NCC#N	CC(=O)COC(=[OH+])NCC#N	860
isopropyl	CC(C)COC(=O)NCC#N	CC(C)COC(=[OH+])NCC#N	835
acetoxy	CC(=O)OCOC(=O)NCC#N	CC(=O)OCOC(=[OH+])NCC#N	865
trifluoromethyl	N#CCNC(=O)OCC(F)(F)F	N#CCNC(=[OH+])OCC(F)(F)F	791
cyano	N#CCNC(=O)OCC#N	N#CCNC(=[OH+])OCC#N	784
carboxy	N#CCNC(=O)OCC(=O)O	N#CCNC(=[OH+])OCC(=O)O	844
methoxycarbonyl	COC(=O)COC(=O)NCC#N	COC(=O)COC(=[OH+])NCC#N	863
ethynyl	C#CCOC(=O)NCC#N	C#CCOC(=[OH+])NCC#N	822
cyclopropyl	N#CCNC(=O)OCC1CC1	N#CCNC(=[OH+])OCC1CC1	848
methoxy	COCOC(=O)NCC#N	COCOC(=[OH+])NCC#N	852
chloro	N#CCNC(=O)OCCl	N#CCNC(=[OH+])OCCl	804
nitro	N#CCNC(=O)OC[N+](=O)[O-]	N#CCNC(=[OH+])OC[N+](=O)[O-]	792
fluoro	N#CCNC(=O)OCF	N#CCNC(=[OH+])OCF	797
bromo	N#CCNC(=O)OCBr	N#CCNC(=[OH+])OCBr	805
methyl	CCOC(=O)NCC#N	CCOC(=[OH+])NCC#N	832
methylthio	CSCOC(=O)NCC#N	CSCOC(=[OH+])NCC#N	848
phenyl	N#CCNC(=O)OCc1ccccc1	N#CCNC(=[OH+])OCc1ccccc1	856
hydroxymethyl	N#CCNC(=O)OCCO	N#CCNC(=[OH+])OCCO	876
hydroxy	N#CCNC(=O)OCO	N#CCNC(=[OH+])OCO	829
amino	N#CCNC(=O)OCN	N#CCNC(=[OH+])OCN	866